Calculated forces (±0.00018 hartree/bohr), one bond to hydrogen stretched or pressed. Atoms in the order of the SMILES, hydrogens last

molecule                         bond    relaxed length (bohr)  length (bohr)  force on H, away from its neighbour (hartree/bohr)  energy above the relaxed shape (hartree)
N#Cc1ccc([C@H]2N[C@H]2B(O)O)cc1  C4–H15  2.040                  1.878          0.0760                                              0.0057
CS[C@H]1C(=O)N[C@@H]1B(O)O       C1–H13  2.056                  2.671          -0.0892                                             0.0372